Effects of one substituent (computed, gas phase, 298.15 K, machine-learned potential, ±0.6 kcal/mol)

Bond dissociation enthalpy

substituent: molecule, product, bond dissociation enthalpy (kcal/mol)
hydroxymethyl: CS(=O)(=O)c1cccc(OCCO)c1, CS(=O)(=O)c1[c]ccc(OCCO)c1 + [H], 115.3
acetoxy: CC(=O)OCOc1cccc(S(C)(=O)=O)c1, CC(=O)OCOc1cc[c]c(S(C)(=O)=O)c1 + [H], 115.4
methyl: CCOc1cccc(S(C)(=O)=O)c1, CCOc1cc[c]c(S(C)(=O)=O)c1 + [H], 115.4
aminomethyl: CS(=O)(=O)c1cccc(OCCN)c1, CS(=O)(=O)c1[c]ccc(OCCN)c1 + [H], 115.4
amino: CS(=O)(=O)c1cccc(OCN)c1, CS(=O)(=O)c1[c]ccc(OCN)c1 + [H], 115.4
H: COc1cccc(S(C)(=O)=O)c1, COc1cc[c]c(S(C)(=O)=O)c1 + [H], 115.4
ethyl: CCCOc1cccc(S(C)(=O)=O)c1, CCCOc1cc[c]c(S(C)(=O)=O)c1 + [H], 115.4
cyclopropyl: CS(=O)(=O)c1cccc(OCC2CC2)c1, CS(=O)(=O)c1[c]ccc(OCC2CC2)c1 + [H], 115.4
isopropyl: CC(C)COc1cccc(S(C)(=O)=O)c1, CC(C)COc1cc[c]c(S(C)(=O)=O)c1 + [H], 115.4
dimethylamino: CN(C)COc1cccc(S(C)(=O)=O)c1, CN(C)COc1cc[c]c(S(C)(=O)=O)c1 + [H], 115.4
acetyl: CC(=O)COc1cccc(S(C)(=O)=O)c1, CC(=O)COc1cc[c]c(S(C)(=O)=O)c1 + [H], 115.4
tert-butyl: CC(C)(C)COc1cccc(S(C)(=O)=O)c1, CC(C)(C)COc1cc[c]c(S(C)(=O)=O)c1 + [H], 115.4
vinyl: C=CCOc1cccc(S(C)(=O)=O)c1, C=CCOc1cc[c]c(S(C)(=O)=O)c1 + [H], 115.4
trifluoromethyl: CS(=O)(=O)c1cccc(OCC(F)(F)F)c1, CS(=O)(=O)c1[c]ccc(OCC(F)(F)F)c1 + [H], 115.5
methoxycarbonyl: COC(=O)COc1cccc(S(C)(=O)=O)c1, COC(=O)COc1cc[c]c(S(C)(=O)=O)c1 + [H], 115.5
methoxy: COCOc1cccc(S(C)(=O)=O)c1, COCOc1cc[c]c(S(C)(=O)=O)c1 + [H], 115.5
carbamoyl: CS(=O)(=O)c1cccc(OCC(N)=O)c1, CS(=O)(=O)c1[c]ccc(OCC(N)=O)c1 + [H], 115.5
formyl: CS(=O)(=O)c1cccc(OCC=O)c1, CS(=O)(=O)c1[c]ccc(OCC=O)c1 + [H], 115.5
carboxy: CS(=O)(=O)c1cccc(OCC(=O)O)c1, CS(=O)(=O)c1[c]ccc(OCC(=O)O)c1 + [H], 115.5
ethynyl: C#CCOc1cccc(S(C)(=O)=O)c1, C#CCOc1cc[c]c(S(C)(=O)=O)c1 + [H], 115.5
hydroxy: CS(=O)(=O)c1cccc(OCO)c1, CS(=O)(=O)c1[c]ccc(OCO)c1 + [H], 115.5
mercapto: CS(=O)(=O)c1cccc(OCS)c1, CS(=O)(=O)c1[c]ccc(OCS)c1 + [H], 115.6
fluoro: CS(=O)(=O)c1cccc(OCF)c1, CS(=O)(=O)c1[c]ccc(OCF)c1 + [H], 115.6
methylthio: CSCOc1cccc(S(C)(=O)=O)c1, CSCOc1cc[c]c(S(C)(=O)=O)c1 + [H], 115.6
chloro: CS(=O)(=O)c1cccc(OCCl)c1, CS(=O)(=O)c1[c]ccc(OCCl)c1 + [H], 115.6
bromo: CS(=O)(=O)c1cccc(OCBr)c1, CS(=O)(=O)c1[c]ccc(OCBr)c1 + [H], 115.7
phenyl: CS(=O)(=O)c1cccc(OCc2ccccc2)c1, CS(=O)(=O)c1[c]ccc(OCc2ccccc2)c1 + [H], 115.7
nitro: CS(=O)(=O)c1cccc(OC[N+](=O)[O-])c1, CS(=O)(=O)c1[c]ccc(OC[N+](=O)[O-])c1 + [H], 115.7
cyano: CS(=O)(=O)c1cccc(OCC#N)c1, CS(=O)(=O)c1[c]ccc(OCC#N)c1 + [H], 115.8
methylsulfonyl: CS(=O)(=O)COc1cccc(S(C)(=O)=O)c1, CS(=O)(=O)COc1cc[c]c(S(C)(=O)=O)c1 + [H], 116.1
acetamido: CC(=O)NCOc1cccc(S(C)(=O)=O)c1, CC(=O)NCOc1cc[c]c(S(C)(=O)=O)c1 + [H], 116.2

substituent: molecule, product, bond dissociation enthalpy (kcal/mol)
cyclopropyl: NCOc1cccc(C2CC2)c1, NCOc1c[c]cc(C2CC2)c1 + [H], 111.3
dimethylamino: CN(C)c1cccc(OCN)c1, CN(C)c1c[c]cc(OCN)c1 + [H], 112.1
tert-butyl: CC(C)(C)c1cccc(OCN)c1, CC(C)(C)c1c[c]cc(OCN)c1 + [H], 112.1
isopropyl: CC(C)c1cccc(OCN)c1, CC(C)c1c[c]cc(OCN)c1 + [H], 112.2
ethyl: CCc1cccc(OCN)c1, CCc1c[c]cc(OCN)c1 + [H], 112.3
methyl: Cc1cccc(OCN)c1, Cc1c[c]cc(OCN)c1 + [H], 112.3
amino: NCOc1cccc(N)c1, NCOc1c[c]cc(N)c1 + [H], 112.3
methylthio: CSc1cccc(OCN)c1, CSc1c[c]cc(OCN)c1 + [H], 112.4
H: NCOc1ccccc1, NCOc1c[c]ccc1 + [H], 112.4
benzyl: NCOc1cccc(Cc2ccccc2)c1, NCOc1c[c]cc(Cc2ccccc2)c1 + [H], 112.4
methoxy: COc1cccc(OCN)c1, COc1c[c]cc(OCN)c1 + [H], 112.4
mercapto: NCOc1cccc(S)c1, NCOc1c[c]cc(S)c1 + [H], 112.5
aminomethyl: NCOc1cccc(CN)c1, NCOc1c[c]cc(CN)c1 + [H], 112.5
phenyl: NCOc1cccc(-c2ccccc2)c1, NCOc1c[c]cc(-c2ccccc2)c1 + [H], 112.5
hydroxymethyl: NCOc1cccc(CO)c1, NCOc1c[c]cc(CO)c1 + [H], 112.5
hydroxy: NCOc1cccc(O)c1, NCOc1c[c]cc(O)c1 + [H], 112.6
vinyl: C=Cc1cccc(OCN)c1, C=Cc1c[c]cc(OCN)c1 + [H], 112.6
bromo: NCOc1cccc(Br)c1, NCOc1c[c]cc(Br)c1 + [H], 112.6
acetamido: CC(=O)Nc1cccc(OCN)c1, CC(=O)Nc1c[c]cc(OCN)c1 + [H], 112.7
chloro: NCOc1cccc(Cl)c1, NCOc1c[c]cc(Cl)c1 + [H], 112.7
acetyl: CC(=O)c1cccc(OCN)c1, CC(=O)c1c[c]cc(OCN)c1 + [H], 112.8
carbamoyl: NCOc1cccc(C(N)=O)c1, NCOc1c[c]cc(C(N)=O)c1 + [H], 112.8
formyl: NCOc1cccc(C=O)c1, NCOc1c[c]cc(C=O)c1 + [H], 112.8
fluoro: NCOc1cccc(F)c1, NCOc1c[c]cc(F)c1 + [H], 112.8
ethynyl: C#Cc1cccc(OCN)c1, C#Cc1c[c]cc(OCN)c1 + [H], 112.8
carboxy: NCOc1cccc(C(=O)O)c1, NCOc1c[c]cc(C(=O)O)c1 + [H], 112.8
methoxycarbonyl: COC(=O)c1cccc(OCN)c1, COC(=O)c1c[c]cc(OCN)c1 + [H], 112.8
acetoxy: CC(=O)Oc1cccc(OCN)c1, CC(=O)Oc1c[c]cc(OCN)c1 + [H], 112.9
methylsulfonyl: CS(=O)(=O)c1cccc(OCN)c1, CS(=O)(=O)c1c[c]cc(OCN)c1 + [H], 113.0
trifluoromethyl: NCOc1cccc(C(F)(F)F)c1, NCOc1c[c]cc(C(F)(F)F)c1 + [H], 113.2
cyano: N#Cc1cccc(OCN)c1, N#Cc1c[c]cc(OCN)c1 + [H], 113.3
nitro: NCOc1cccc([N+](=O)[O-])c1, NCOc1c[c]cc([N+](=O)[O-])c1 + [H], 113.4

Hydrolysis of the C(=O)-N bond with O

substituent: molecule, product, reaction enthalpy (kcal/mol)
fluoro: O=C(NC(F)c1ccccc1)c1ccccc1, NC(F)c1ccccc1 + O=C(O)c1ccccc1, 0.6
chloro: O=C(NC(Cl)c1ccccc1)c1ccccc1, NC(Cl)c1ccccc1 + O=C(O)c1ccccc1, 1.3
bromo: O=C(NC(Br)c1ccccc1)c1ccccc1, NC(Br)c1ccccc1 + O=C(O)c1ccccc1, 1.5
methoxy: COC(NC(=O)c1ccccc1)c1ccccc1, COC(N)c1ccccc1 + O=C(O)c1ccccc1, 4.0
methylthio: CSC(NC(=O)c1ccccc1)c1ccccc1, CSC(N)c1ccccc1 + O=C(O)c1ccccc1, 4.2
ethynyl: C#CC(NC(=O)c1ccccc1)c1ccccc1, C#CC(N)c1ccccc1 + O=C(O)c1ccccc1, 4.3
methyl: CC(NC(=O)c1ccccc1)c1ccccc1, CC(N)c1ccccc1 + O=C(O)c1ccccc1, 4.5
vinyl: C=CC(NC(=O)c1ccccc1)c1ccccc1, C=CC(N)c1ccccc1 + O=C(O)c1ccccc1, 4.6
cyano: N#CC(NC(=O)c1ccccc1)c1ccccc1, N#CC(N)c1ccccc1 + O=C(O)c1ccccc1, 4.8
hydroxymethyl: O=C(NC(CO)c1ccccc1)c1ccccc1, NC(CO)c1ccccc1 + O=C(O)c1ccccc1, 4.8
ethyl: CCC(NC(=O)c1ccccc1)c1ccccc1, CCC(N)c1ccccc1 + O=C(O)c1ccccc1, 4.9
mercapto: O=C(NC(S)c1ccccc1)c1ccccc1, NC(S)c1ccccc1 + O=C(O)c1ccccc1, 5.3
formyl: O=CC(NC(=O)c1ccccc1)c1ccccc1, NC(C=O)c1ccccc1 + O=C(O)c1ccccc1, 5.5
aminomethyl: NCC(NC(=O)c1ccccc1)c1ccccc1, NCC(N)c1ccccc1 + O=C(O)c1ccccc1, 5.6
amino: NC(NC(=O)c1ccccc1)c1ccccc1, NC(N)c1ccccc1 + O=C(O)c1ccccc1, 5.7
H: O=C(NCc1ccccc1)c1ccccc1, NCc1ccccc1 + O=C(O)c1ccccc1, 5.8
hydroxy: O=C(NC(O)c1ccccc1)c1ccccc1, NC(O)c1ccccc1 + O=C(O)c1ccccc1, 5.9